Tautomers (computed, isolated molecules, 298.15 K, machine-learned potential, ±1.9 kJ/mol):

tautomer A,tautomer B,ΔH (A to B) (kJ/mol),ΔG (A to B) (kJ/mol)
CN(C)CS(=O)(=O)NC[N+](=O)[O-],CN(C)CS(=O)(=O)NC=[N+]([O-])O,70.4,65.6
CCC(=O)C(=O)CO,CC=C(O)C(O)=CO,61.9,58.2
CCC(=O)C(=O)CO,CC=C(O)C(=O)CO,6.0,8.1
CCC(=O)C(=O)CO,CCC(O)C(=O)C=O,23.2,24.5
CCC(=O)C(=O)CO,C=CC(=O)C(O)CO,43.5,46.9
CCc1cccc2ccc(S)cc12,CCc1cccc2c1CC(=S)C=C2,64.1,64.9
COC(=O)COCC(C)=O,C=C(O)COCC(=O)OC,50.3,52.5
COC(=O)COCC(C)=O,COC(O)=COC=C(C)O,135.9,138.1
COC(=O)COCC(C)=O,C=C(O)COC=C(O)OC,151.2,154.2
COC(=O)COCC(C)=O,COC(=O)COC=C(C)O,23.4,26.8